Conformers (calculated, gas phase, atoms numbered as in the SMILES, hydrogens last, ±0.4 kJ/mol)

**CC(=O)N[C@H]1C[C@H]2CCCOC[C@H]2[C@H]1Cl**

conformer	shape	relative energy (kJ/mol)
1	C1-C2-N4-C5 171°; C2-N4-C5-C6 166°	0.0
2	C1-C2-N4-C5 -13°; C2-N4-C5-C6 154°	15.8
3	C1-C2-N4-C5 173°; C2-N4-C5-C6 164°	16.3
4	C1-C2-N4-C5 169°; C2-N4-C5-C6 73°	16.6
5	C1-C2-N4-C5 170°; C2-N4-C5-C6 164°	18.4

**CC(=O)N[C@H]1C[C@H]2CCCOC[C@@H]2[C@H]1Cl**

conformer	shape	relative energy (kJ/mol)
1	C1-C2-N4-C5 170°; C2-N4-C5-C6 166°	0.0
2	C1-C2-N4-C5 170°; C2-N4-C5-C6 75°	3.2
3	C1-C2-N4-C5 168°; C2-N4-C5-C6 164°	7.1
4	C1-C2-N4-C5 -172°; C2-N4-C5-C6 -52°	9.0
5	C1-C2-N4-C5 -176°; C2-N4-C5-C6 -49°	9.4

**CC(=O)N[C@H]1C[C@H]2CCN[C@H]2[C@H]1CC[C@@H]1CCNCNC1**

conformer	shape	relative energy (kJ/mol)
1	C1-C2-N4-C5 174°; C2-N4-C5-C6 125°; C11-C12-C13-C14 180°; C12-C13-C14-C15 -169°; C13-C14-C15-C16 -160°; hydrogen bond N4-H···N10 2.22 Å	0.0
2	C1-C2-N4-C5 176°; C2-N4-C5-C6 117°; C11-C12-C13-C14 175°; C12-C13-C14-C15 58°; C13-C14-C15-C16 -179°; hydrogen bond N4-H···N10 2.20 Å	2.5
3	C1-C2-N4-C5 -177°; C2-N4-C5-C6 87°; C11-C12-C13-C14 -59°; C12-C13-C14-C15 -57°; C13-C14-C15-C16 -54°; hydrogen bond N4-H···N10 2.20 Å	5.8
4	C1-C2-N4-C5 -178°; C2-N4-C5-C6 87°; C11-C12-C13-C14 -65°; C12-C13-C14-C15 -177°; C13-C14-C15-C16 -162°; hydrogen bond N4-H···N10 2.21 Å	6.7
5	C1-C2-N4-C5 -176°; C2-N4-C5-C6 86°; C11-C12-C13-C14 -65°; C12-C13-C14-C15 179°; C13-C14-C15-C16 -161°; hydrogen bond N4-H···N10 2.21 Å	7.1

**CC(=O)N[C@H]1C[C@H]2CCN[C@H]2[C@@H]1CC[C@H]1CCNCNC1**

conformer	shape	relative energy (kJ/mol)
1	C1-C2-N4-C5 -178°; C2-N4-C5-C6 -61°; C11-C12-C13-C14 168°; C12-C13-C14-C15 -57°; C13-C14-C15-C16 178°	0.0
2	C1-C2-N4-C5 179°; C2-N4-C5-C6 99°; C11-C12-C13-C14 158°; C12-C13-C14-C15 64°; C13-C14-C15-C16 148°; hydrogen bond N4-H···N10 2.25 Å	2.1
3	C1-C2-N4-C5 179°; C2-N4-C5-C6 139°; C11-C12-C13-C14 61°; C12-C13-C14-C15 173°; C13-C14-C15-C16 69°	2.2
4	C1-C2-N4-C5 179°; C2-N4-C5-C6 137°; C11-C12-C13-C14 66°; C12-C13-C14-C15 -176°; C13-C14-C15-C16 178°	3.4
5	C1-C2-N4-C5 176°; C2-N4-C5-C6 138°; C11-C12-C13-C14 -65°; C12-C13-C14-C15 177°; C13-C14-C15-C16 -57°	7.4

**CC(=O)N[C@H]1C[C@@H]2CCN[C@H]2[C@H]1CC[C@H]1CCNCNC1**

conformer	shape	relative energy (kJ/mol)
1	C1-C2-N4-C5 -174°; C2-N4-C5-C6 -51°; C11-C12-C13-C14 -84°; C12-C13-C14-C15 177°; C13-C14-C15-C16 -77°	0.0
2	C1-C2-N4-C5 -178°; C2-N4-C5-C6 155°; C11-C12-C13-C14 -150°; C12-C13-C14-C15 -173°; C13-C14-C15-C16 61°	1.8
3	C1-C2-N4-C5 171°; C2-N4-C5-C6 155°; C11-C12-C13-C14 -156°; C12-C13-C14-C15 175°; C13-C14-C15-C16 55°	2.7
4	C1-C2-N4-C5 175°; C2-N4-C5-C6 165°; C11-C12-C13-C14 -74°; C12-C13-C14-C15 -162°; C13-C14-C15-C16 179°	8.9
5	C1-C2-N4-C5 -13°; C2-N4-C5-C6 155°; C11-C12-C13-C14 -155°; C12-C13-C14-C15 -174°; C13-C14-C15-C16 174°	13.1

**CC(=O)N[C@H]1C[C@H]2CCO[C@@H]2[C@H](NC(=O)c2cc[nH]c2)O1**

conformer	shape	relative energy (kJ/mol)
1	C1-C2-N4-C5 -17°; C2-N4-C5-C6 172°; C11-C12-N13-C14 164°; C12-N13-C14-O15 13°; N13-C14-C16-C17 -4°; N4 on C5 equatorial; C8 on C7 equatorial; O10 on C11 equatorial; N13 on C12 axial	0.0
2	C1-C2-N4-C5 173°; C2-N4-C5-C6 79°; C11-C12-N13-C14 157°; C12-N13-C14-O15 10°; N13-C14-C16-C17 -7°; N4 on C5 equatorial; C8 on C7 equatorial; O10 on C11 equatorial; N13 on C12 axial	2.3
3	C1-C2-N4-C5 174°; C2-N4-C5-C6 78°; C11-C12-N13-C14 154°; C12-N13-C14-O15 10°; N13-C14-C16-C17 -8°; N4 on C5 equatorial; C8 on C7 equatorial; O10 on C11 equatorial; N13 on C12 axial	2.3
4	C1-C2-N4-C5 173°; C2-N4-C5-C6 80°; C11-C12-N13-C14 155°; C12-N13-C14-O15 9°; N13-C14-C16-C17 166°; N4 on C5 equatorial; C8 on C7 equatorial; O10 on C11 equatorial; N13 on C12 axial	5.4